**Computed geometry and vibrations (gas phase, Å, at the energy minimum)**

C#CC[C@@H](Br)c1ccncc1, C9H8BrN:

19
C9H8BrN
H 0.7757 -0.8469 1.9998
H -1.9601 0.7780 -1.1915
H -1.4742 -0.8420 1.3503
C -1.3337 -0.6566 0.2894
C -0.9967 2.6913 1.2065
C 0.5849 -0.5338 -1.3534
C 1.9520 -0.5025 -1.5846
Br -2.2290 -2.1571 -0.5959
H 2.3300 -0.4087 -2.5942
H 3.1797 -0.7808 1.4019
C 0.1273 -0.6598 -0.0443
H -0.5666 3.5079 1.7311
C -2.0531 0.6309 -0.1152
H -0.1063 -0.4811 -2.1834
H -3.1141 0.5326 0.1106
C -1.4910 1.7764 0.5979
N 2.8741 -0.5877 -0.6196
C 1.0758 -0.7504 0.9654
C 2.4253 -0.7099 0.6291

Harmonic vibrations (cm^-1): 29, 55, 102, 120, 181, 222, 257, 328, 349, 382, 487, 542, 562, 652, 666, 674, 716, 762, 798, 840, 880, 955, 971, 980, 1004, 1009, 1062, 1091, 1108, 1195, 1204, 1236, 1248, 1269, 1336, 1349, 1389, 1447, 1479, 1532, 1614, 1646, 2178, 3062, 3107, 3127, 3174, 3176, 3194, 3196, 3461
Zero-point energy: 379 kJ/mol
Entropy at 298.15 K (vibrations below 60 cm^-1 counted as 60): 431.7 J/(mol K)
Rotational constants (GHz): 1.002, 0.600, 0.431

C1C[C@@]23CSCC[C@@H]2CSCC[C@@H]3CN1, C12H21NS2:

36
C12H21NS2
H 2.2496 1.7954 -2.9834
H -1.2083 -2.1963 2.3918
S -2.2504 2.1970 0.6701
H -0.6853 -1.7141 -1.6037
H -1.6468 2.1896 2.9450
H -0.1375 2.7123 -0.2448
C 1.6646 1.6533 -2.0756
C -0.5782 0.7799 -1.1743
H 0.6438 -3.6371 -1.0120
C -0.8188 -0.6109 1.0053
H -0.3241 -3.9305 1.1185
H 1.3189 1.1721 0.8542
C -0.4693 -1.9745 1.6211
C 0.0872 -0.2587 -0.2180
C -0.9920 2.1449 -0.6169
H 0.1259 0.2600 2.7432
H 0.5083 -1.8912 2.1263
H -1.4985 0.3051 -1.5278
C 0.2555 -1.5379 -1.0760
S 2.6642 0.5709 -1.0272
H 0.4375 0.1565 -2.9991
H -1.5740 -0.0901 2.9022
N -0.4717 -3.0478 0.6481
H -0.2320 1.7698 -3.0519
H 1.5736 -2.7093 0.1697
H -1.8390 -0.6859 0.6195
C 0.3002 1.0614 -2.4112
H -1.4109 2.7211 -1.4436
C 0.5878 -2.8025 -0.3136
H 1.0317 -1.3734 -1.8186
C 1.4471 0.2570 0.2752
H -0.2583 2.4120 1.9046
C -1.1595 1.8138 2.0462
H 1.5692 2.6275 -1.5959
C -0.8328 0.3334 2.2209
H 1.9225 -0.4730 0.9317

Harmonic vibrations (cm^-1): 80, 96, 119, 149, 174, 192, 228, 263, 267, 295, 328, 352, 378, 388, 416, 424, 461, 479, 483, 527, 575, 590, 683, 698, 723, 752, 787, 798, 818, 823, 849, 877, 904, 925, 940, 956, 975, 998, 1012, 1026, 1051, 1060, 1081, 1095, 1111, 1122, 1144, 1151, 1172, 1196, 1213, 1218, 1234, 1239, 1242, 1265, 1272, 1280, 1293, 1315, 1322, 1329, 1336, 1354, 1368, 1380, 1385, 1388, 1400, 1416, 1438, 1457, 1467, 1474, 1481, 1484, 1485, 1491, 1504, 1507, 1518, 2913, 2933, 3017, 3022, 3032, 3036, 3038, 3042, 3045, 3050, 3054, 3060, 3075, 3083, 3089, 3098, 3099, 3102, 3110, 3126, 3528
Zero-point energy: 844 kJ/mol
Entropy at 298.15 K (vibrations below 60 cm^-1 counted as 60): 475.8 J/(mol K)
Rotational constants (GHz): 0.565, 0.512, 0.339